Electron affinities of radicals, calculated (isolated molecules, 298.15 K, machine-learned potential, ±0.5 kcal/mol):

{"radical": "FC(F)(F)N1CCC[N]1", "anion": "FC(F)(F)N1CCC[N-]1", "electron_affinity_kcal_per_mol": 16.8}